**Calculated tautomeric equilibria (isolated molecules, 298.15 K, machine-learned potential, ±1.7 kJ/mol)**

| tautomer A | tautomer B | ΔH (A to B) (kJ/mol) | ΔG (A to B) (kJ/mol) | B at equilibrium (%) |
| --- | --- | --- | --- | --- |
| N#CC1=CC=CC(=O)C1 | N#Cc1cccc(O)c1 | -77 | -74 | >99 |
| O=CC1=CC=CC(=O)C1 | O=Cc1cccc(O)c1 | -73 | -70 | >99 |
| O=C1C=CC=C(CO)C1 | OCc1cccc(O)c1 | -71 | -69 | >99 |
| S=C1C=CC=C(Br)C1 | Sc1cccc(Br)c1 | -100 | -100 | >99 |
| C=CC1=CC=CCC1=O | C=Cc1ccccc1O | -71 | -69 | >99 |
| C=CC1=CC=CCC1=S | C=Cc1ccccc1S | -105 | -105 | >99 |